## Conformers (computed, gas phase, atoms numbered as in the SMILES, hydrogens last, machine-learned potential, ±0.4 kJ/mol)

### O=C(C[C@H]1CC[C@@H]2CCCN[C@H]2CC1)N1CCCCCC1

conformer	shape	relative energy (kJ/mol)
1	O1-C2-C3-C4 12°; C2-C3-C4-C5 70°; O1-C2-N15-C16 -2°; C6 on C7 equatorial; C13 on C12 equatorial	0.00
2	O1-C2-C3-C4 6°; C2-C3-C4-C5 71°; O1-C2-N15-C16 169°; C6 on C7 equatorial; C13 on C12 equatorial	8.98
3	O1-C2-C3-C4 -69°; C2-C3-C4-C5 -68°; O1-C2-N15-C16 178°; C6 on C7 equatorial; C13 on C12 equatorial	9.32
4	O1-C2-C3-C4 11°; C2-C3-C4-C5 71°; O1-C2-N15-C16 -5°; C6 on C7 equatorial; C13 on C12 equatorial	9.82
5	O1-C2-C3-C4 -12°; C2-C3-C4-C5 168°; O1-C2-N15-C16 -3°; C6 on C7 equatorial; C13 on C12 equatorial	14.56

### O=C(C[C@H]1CC[C@@H]2CCCN[C@@H]2CC1)N1CCCCCC1

conformer	shape	relative energy (kJ/mol)
1	O1-C2-C3-C4 -92°; C2-C3-C4-C5 61°; O1-C2-N15-C16 173°; C6 on C7 axial; C13 on C12 equatorial	0.00
2	O1-C2-C3-C4 25°; C2-C3-C4-C5 67°; O1-C2-N15-C16 167°; C6 on C7 axial; C13 on C12 equatorial	0.69
3	O1-C2-C3-C4 -105°; C2-C3-C4-C5 60°; O1-C2-N15-C16 0°; C6 on C7 axial; C13 on C12 equatorial	1.05
4	O1-C2-C3-C4 -11°; C2-C3-C4-C5 165°; O1-C2-N15-C16 0°; C6 on C7 axial; C13 on C12 equatorial	1.97
5	O1-C2-C3-C4 22°; C2-C3-C4-C5 68°; O1-C2-N15-C16 -4°	4.71

### O=C(C[C@H]1CC[C@H]2CCN[C@@H]2C1)c1ccc2ncccc2c1

conformer	shape	relative energy (kJ/mol)
1	O1-C2-C3-C4 -10°; C2-C3-C4-C5 171°; O1-C2-C13-C14 3°	0.00
2	O1-C2-C3-C4 9°; C2-C3-C4-C5 72°; O1-C2-C13-C14 -4°	0.33
3	O1-C2-C3-C4 9°; C2-C3-C4-C5 71°; O1-C2-C13-C14 175°	0.98
4	O1-C2-C3-C4 -100°; C2-C3-C4-C5 69°; O1-C2-C13-C14 2°	1.85

### O=C(C[C@H]1CC[C@@H]2CCN[C@@H]2C1)c1ccc2ncccc2c1

conformer	shape	relative energy (kJ/mol)
1	O1-C2-C3-C4 -103°; C2-C3-C4-C5 67°; O1-C2-C13-C14 3°; C3 on C4 equatorial; C8 on C7 equatorial; N10 on C11 axial	0.00
2	O1-C2-C3-C4 11°; C2-C3-C4-C5 71°; O1-C2-C13-C14 174°; C3 on C4 equatorial; C8 on C7 equatorial; N10 on C11 axial	0.46
3	O1-C2-C3-C4 -10°; C2-C3-C4-C5 166°; O1-C2-C13-C14 2°; C3 on C4 equatorial; C8 on C7 equatorial; N10 on C11 axial	0.77
4	O1-C2-C3-C4 -11°; C2-C3-C4-C5 165°; O1-C2-C13-C14 -174°; C3 on C4 equatorial; C8 on C7 equatorial; N10 on C11 axial	1.76
5	O1-C2-C3-C4 -68°; C2-C3-C4-C5 171°; O1-C2-C13-C14 -8°; C3 on C4 equatorial; C8 on C7 equatorial; N10 on C11 axial	3.93

### O=C(C[C@H]1CC[C@H]2NC[C@H]2C1)N1CCSC1

conformer	shape	relative energy (kJ/mol)
1	O1-C2-C3-C4 20°; C2-C3-C4-C5 68°; O1-C2-N12-C13 1°	0.00
2	O1-C2-C3-C4 -95°; C2-C3-C4-C5 63°; O1-C2-N12-C13 -174°	3.17
3	O1-C2-C3-C4 -77°; C2-C3-C4-C5 -68°; O1-C2-N12-C13 -175°	8.51
4	O1-C2-C3-C4 2°; C2-C3-C4-C5 -63°; O1-C2-N12-C13 -177°	10.68
5	O1-C2-C3-C4 12°; C2-C3-C4-C5 71°; O1-C2-N12-C13 172°	12.29

### O=C(C[C@H]1CC[C@H]2NC[C@@H]2C1)N1CCSC1

conformer	shape	relative energy (kJ/mol)
1	O1-C2-C3-C4 -14°; C2-C3-C4-C5 166°; O1-C2-N12-C13 -180°; C3 on C4 axial; N8 on C7 equatorial; C9 on C10 equatorial	0.00
2	O1-C2-C3-C4 -20°; C2-C3-C4-C5 165°; O1-C2-N12-C13 178°; C3 on C4 axial; N8 on C7 equatorial; C9 on C10 equatorial	0.03
3	O1-C2-C3-C4 -20°; C2-C3-C4-C5 167°; O1-C2-N12-C13 -2°; C3 on C4 axial; N8 on C7 equatorial; C9 on C10 equatorial	0.33
4	O1-C2-C3-C4 12°; C2-C3-C4-C5 71°; O1-C2-N12-C13 4°; C3 on C4 axial; N8 on C7 equatorial; C9 on C10 equatorial	1.72
5	O1-C2-C3-C4 -102°; C2-C3-C4-C5 62°; O1-C2-N12-C13 -178°; C3 on C4 axial; N8 on C7 equatorial; C9 on C10 equatorial	3.80